Proton affinities, computed (isolated molecules, 298.15 K, machine-learned potential, ±0.02 eV)

O=Cc1ncnc(O)n1:

ion formed	atom	proton affinity (eV)
O=Cc1nc(O)nc[nH+]1	N	8.978
O=Cc1ncnc(O)[nH+]1	N	8.882
O=Cc1nc[nH+]c(O)n1	N	8.658
Oc1ncnc(C=[OH+])n1	O	8.145
O=Cc1ncnc([OH2+])n1	O	6.980

CN(C)CC#CCO:

ion formed	atom	proton affinity (eV)
C[NH+](C)CC#CCO	N	9.863
CN(C)CC#CC[OH2+]	O	8.083

NC(=O)C=CB(O)O:

ion formed	atom	proton affinity (eV)
NC(=[OH+])C=CB(O)O	O	9.307